Conformers of O=C(Br)/C=C\[C@H](O)S, calculated (isolated molecules, atoms numbered as in the SMILES, hydrogens last, ±0.1 kcal/mol)

conformer	shape	relative energy (kcal/mol)
1	O1-C2-C4-C5 -9°; C4-C5-C6-O7 -148°; C5-C6-O7-H12 -172°; C5-C6-S8-H13 58°	0.00
2	O1-C2-C4-C5 -12°; C4-C5-C6-O7 -153°; C5-C6-O7-H12 -179°; C5-C6-S8-H13 -86°	0.40
3	O1-C2-C4-C5 9°; C4-C5-C6-O7 38°; C5-C6-O7-H12 -64°; C5-C6-S8-H13 56°; hydrogen bond O7-H···O1 1.88 Å	0.53
4	O1-C2-C4-C5 17°; C4-C5-C6-O7 -77°; C5-C6-O7-H12 78°; C5-C6-S8-H13 -172°; hydrogen bond O7-H···O1 2.15 Å	2.52
5	O1-C2-C4-C5 2°; C4-C5-C6-O7 35°; C5-C6-O7-H12 -56°; C5-C6-S8-H13 -35°; hydrogen bond O7-H···O1 1.82 Å	3.13